Bond dissociation enthalpies, calculated (gas phase, 298.15 K, ±1.8 kJ/mol):

N#Cc1ccc(C=N)cc1

bond: radicals formed | bond dissociation enthalpy (kJ/mol)
- C-C: [C]#N + N=Cc1cc[c]cc1 | 549
- C-H: N#Cc1[c]cc(C=N)cc1 + [H] | 471
- C-H: N#Cc1c[c]c(C=N)cc1 + [H] | 466
- C-C: N#Cc1cc[c]cc1 + [CH]=N | 429
- C-H: N#Cc1ccc([C]=N)cc1 + [H] | 398
- N-H: [N]=Cc1ccc(C#N)cc1 + [H] | 376

N=CBr

- C-H: N=[C]Br + [H] | 407
- N-H: [N]=CBr + [H] | 391
- C-Br: [CH]=N + [Br] | 298

N=CC1CCC1

- C-H: N=CC1C[CH]C1 + [H] | 422
- C-H: N=CC1[CH]CC1 + [H] | 422
- C-H: N=[C]C1CCC1 + [H] | 398
- C-C: [CH]=N + [CH]1CCC1 | 376
- N-H: [N]=CC1CCC1 + [H] | 375
- C-H: N=C[C]1CCC1 + [H] | 366

N=CCC(=O)O

- O-H: N=CCC([O])=O + [H] | 466
- C-O: N=CC[C]=O + [OH] | 461
- C-H: N=[C]CC(=O)O + [H] | 409
- N-H: [N]=CCC(=O)O + [H] | 383
- C-H: N=C[CH]C(=O)O + [H] | 365
- C-C: [CH]=N + [CH2]C(=O)O | 356
- C-C: [CH2]C=N + O=[C]O | 344